Computed positions (Å), displacements from the relaxed shape (Å), forces (eV/Å, ±0.009) and work on the way back, half of force times distance (eV), distorted molecules. Atoms in the order of the SMILES, hydrogens last

C=CO[C@@H](C#N)/C=C\C(=O)OC

atom x y z dx dy dz Fx Fy Fz work
C1 -2.380 -0.795 2.355 0.095 -0.067 -0.110 -8.127 7.970 -0.104 0.647
C2 -1.535 -1.647 2.572 0.019 0.038 0.027 6.312 -9.456 2.241 0.089
O3 -0.208 -1.764 1.972 0.119 -0.049 0.024 -3.962 1.941 0.659 0.275
C4 -0.113 -0.614 1.125 -0.092 0.015 0.028 4.099 -0.724 -0.579 0.202
C5 0.278 0.632 1.925 0.021 0.039 0.041 -0.503 0.072 -0.137 0.007
N6 0.468 1.629 2.511 -0.034 0.094 0.005 -0.059 -1.321 -0.723 0.063
C7 1.346 -1.207 0.329 0.144 -0.167 0.005 -12.264 16.097 -8.640 2.249
C8 1.521 -0.532 -0.793 -0.072 0.006 0.055 4.933 -2.534 -2.164 0.245
C9 0.800 0.496 -1.569 -0.056 -0.035 -0.016 -2.452 1.188 2.968 -0.024
O10 -0.216 1.079 -1.090 -0.086 -0.015 0.047 2.929 -1.400 -2.165 0.166
O11 1.407 0.784 -2.736 -0.020 -0.023 -0.004 1.547 -2.321 2.971 -0.005
C12 0.883 1.837 -3.335 0.100 -0.015 0.136 -4.364 -0.435 -8.204 0.773
H13 -2.252 0.188 1.826 0.093 -0.005 -0.091 -0.023 -1.349 0.472 0.019
H14 -3.417 -0.771 2.933 -0.017 0.101 -0.065 2.420 -0.549 -1.328 0.005
H15 -1.761 -2.630 3.188 -0.063 -0.046 0.063 0.709 2.282 -1.239 0.114
H16 -0.987 -0.306 0.458 -0.135 0.106 0.032 1.413 -1.105 0.809 0.141
H17 1.659 -1.815 0.825 -0.128 -0.003 0.021 7.271 -12.340 9.375 0.348
H18 2.529 -0.893 -1.275 0.041 0.014 0.051 -1.908 0.990 0.177 0.028
H19 0.906 2.767 -2.939 0.101 -0.011 -0.036 0.232 2.460 2.190 0.041
H20 -0.286 1.522 -3.578 -0.037 -0.063 0.102 2.655 1.392 0.510 0.067
H21 1.354 2.004 -4.460 0.003 0.055 -0.071 -0.859 -0.858 2.912 0.128

Sum of the work: 5.579 eV. Energy above the relaxed shape: 5.615 eV

C=C[C@@H](CO)OC(=O)CC(=O)O

atom x y z dx dy dz Fx Fy Fz work
C1 -2.941 0.884 1.702 0.096 0.029 0.022 -7.569 -6.572 4.534 0.409
C2 -2.011 0.070 1.525 -0.089 -0.094 0.075 7.372 -1.023 -2.781 0.384
C3 -0.688 0.891 0.802 0.015 0.085 -0.068 -0.472 -11.215 6.523 0.702
C4 0.517 0.657 1.803 -0.012 -0.027 0.048 1.483 -3.479 -8.881 0.175
O5 1.627 1.315 1.146 -0.010 -0.046 -0.063 -0.093 0.585 1.822 0.070
O6 -0.578 0.379 -0.443 -0.183 0.054 0.031 2.903 -2.440 -4.263 0.398
C7 -0.031 -0.891 -0.664 0.044 0.067 -0.019 -3.800 0.401 2.310 0.092
O8 -0.206 -1.750 0.162 -0.045 0.078 -0.020 1.080 -0.227 -0.056 0.033
C9 0.428 -1.157 -2.017 -0.037 0.016 0.020 2.883 -2.254 -1.292 0.084
C10 1.879 -0.677 -2.040 -0.007 0.003 0.077 0.955 -1.452 -3.987 0.159
O11 2.481 -0.104 -1.213 -0.022 0.055 0.011 0.766 0.798 1.457 -0.022
O12 2.464 -0.969 -3.335 0.055 -0.067 -0.004 2.509 1.662 1.887 -0.010
H13 -3.952 0.401 2.192 -0.051 0.010 0.059 2.145 1.420 -1.138 0.081
H14 -3.029 1.798 1.496 0.085 -0.104 0.077 -0.115 7.169 -1.655 0.441
H15 -1.811 -1.034 1.613 0.044 -0.151 -0.094 -0.796 1.583 0.261 0.149
H16 -0.833 1.776 0.585 0.060 -0.087 -0.106 -1.794 9.037 -0.759 0.407
H17 0.352 1.108 2.619 0.056 -0.056 -0.085 -1.232 3.446 6.060 0.389
H18 0.715 -0.446 1.975 -0.035 -0.079 0.026 -0.318 1.315 -0.216 0.049
H19 1.969 0.854 0.395 0.021 -0.015 -0.047 -0.057 -0.796 -0.483 -0.017
H20 0.043 -0.483 -2.736 0.169 0.150 0.039 -1.193 0.215 -0.854 0.101
H21 0.455 -2.336 -2.357 0.009 -0.103 -0.079 -0.488 3.234 1.017 0.209
H22 3.495 -0.581 -3.359 0.180 -0.014 -0.050 -4.168 -1.407 0.494 0.378

Sum of the work: 4.662 eV. Energy above the relaxed shape: 4.707 eV